Reaction energies, calculated (gas phase, 298.15 K, machine-learned potential, ±2 kJ/mol):

reaction: type | reaction enthalpy (kJ/mol) | ΔG (kJ/mol)
NC(=O)CO[SiH2]OC(F)(F)F + methane, C → acetamide, CC(N)=O + CO[SiH2]OC(F)(F)F: exchange of groups with methane | 29.9 | 9.4
NC(=O)CO[SiH2]OC(F)(F)F + water, O → ammonia, N + O=C(O)CO[SiH2]OC(F)(F)F: hydrolysis of the C(=O)-N bond | 11.9 | 13.0
NC(=O)CO[SiH2][SiH3] + methane, C → acetamide, CC(N)=O + CO[SiH2][SiH3]: exchange of groups with methane | 24.3 | 9.4
NC(=O)CO[SiH2][SiH3] + chlorine, ClCl → NC(=O)C(Cl)O[SiH2][SiH3] + hydrogen chloride, Cl: chlorination of a saturated carbon | -126.0 | -117.3
NCCO[SiH2]C(F)F + methane, C → ethylamine, CCN + CO[SiH2]C(F)F: exchange of groups with methane | 32.0 | 17.9
NCCO[SiH2]C(F)F + methane, C → CCO[SiH2]C(F)F + methylamine, CN: exchange of groups with methane | 25.5 | 13.5
NCCO[SiH2]CC(=O)O + methane, C → CC[SiH2]OCCN + formic acid, O=CO: exchange of groups with methane | 57.0 | 40.0
NCCO[SiH2]CC(=O)O + chlorine, ClCl → NCCO[SiH2]C(Cl)C(=O)O + hydrogen chloride, Cl: chlorination of a saturated carbon | -84.5 | -89.6
NCCO[SiH2][N+](=O)[O-] + chlorine, ClCl → NCC(Cl)O[SiH2][N+](=O)[O-] + hydrogen chloride, Cl: chlorination of a saturated carbon | -126.1 | -123.6
NCCO[SiH2][N+](=O)[O-] + methane, C → ethylamine, CCN + CO[SiH2][N+](=O)[O-]: exchange of groups with methane | 44.7 | 28.7
NCCO[SiH2][SiH3] + methane, C → CCO[SiH2][SiH3] + methylamine, CN: exchange of groups with methane | 21.3 | 9.3
NCCO[SiH2][SiH3] + chlorine, ClCl → NCC(Cl)O[SiH2][SiH3] + hydrogen chloride, Cl: chlorination of a saturated carbon | -145.0 | -141.1